Calculated positions (Å) and forces (eV/Å, ±0.009), distorted molecules. Atoms in the order of the SMILES, hydrogens last

## CC#C[C@@H](Cc1ccc(C#N)cc1)OC(C)=O

Energy above the relaxed shape: 1.09 eV

atom	x (Å)	y (Å)	z (Å)	Fx (eV/Å)	Fy (eV/Å)	Fz (eV/Å)
C1	-1.27	-3.79	-0.54	0.04	0.00	0.00
C2	-1.27	-2.34	-0.46	0.00	-0.13	-0.01
C3	-1.27	-1.13	-0.38	0.00	0.13	0.01
C4	-1.19	0.32	-0.29	-0.01	0.02	0.02
C5	0.11	0.87	-0.86	0.03	-0.03	0.00
C6	1.29	0.48	-0.01	0.24	-0.81	-0.68
C7	1.55	1.18	1.17	0.50	0.32	0.98
C8	2.60	0.82	1.99	-0.21	-1.59	-2.14
C9	3.37	-0.36	1.51	2.89	7.24	12.22
C10	4.49	-0.66	2.49	-1.20	-0.39	-1.92
N11	5.37	-0.97	3.18	-0.06	0.18	0.15
C12	3.15	-0.99	0.48	-1.15	-5.21	-7.69
C13	2.09	-0.61	-0.34	-1.16	0.58	-0.73
O14	-2.31	0.86	-1.02	0.00	0.00	0.01
C15	-2.70	2.09	-0.63	-0.01	0.01	-0.01
C16	-3.89	2.55	-1.42	0.03	-0.02	0.00
O17	-2.16	2.72	0.24	0.00	0.00	0.00
H18	-0.26	-4.18	-0.50	-0.03	0.01	0.00
H19	-1.84	-4.23	0.28	-0.01	0.00	0.01
H20	-1.72	-4.12	-1.47	-0.01	0.00	0.00
H21	-1.29	0.64	0.75	0.00	-0.01	-0.01
H22	0.23	0.50	-1.88	0.00	0.00	0.00
H23	0.03	1.95	-0.89	0.00	0.02	0.00
H24	0.93	2.03	1.43	-0.05	0.03	-0.02
H25	2.81	1.36	2.90	0.29	-0.30	-0.01
H26	3.77	-1.83	0.21	-0.08	-0.08	-0.19
H27	1.89	-1.17	-1.25	-0.03	0.04	0.02
H28	-3.69	2.46	-2.49	0.00	0.01	0.01
H29	-4.13	3.57	-1.16	0.00	0.01	0.00
H30	-4.74	1.90	-1.20	-0.01	-0.01	0.00

Bond to hydrogen, length, relaxed length, force on H away from its neighbour:
C1–H18 1.08 1.08 -0.03
C1–H19 1.09 1.09 0.01
C1–H20 1.08 1.08 0.00
C4–H21 1.09 1.09 -0.01
C5–H22 1.09 1.09 0.00
C5–H23 1.08 1.08 0.02
C7–H24 1.08 1.08 0.05
C8–H25 1.08 1.08 -0.10
C12–H26 1.08 1.08 0.06
C13–H27 1.09 1.09 -0.03
C16–H28 1.09 1.09 -0.01
C16–H29 1.08 1.08 0.01
C16–H30 1.09 1.09 0.01

## CC(C)C[C@@](O)(C#N)C(C)C

Energy above the relaxed shape: 9.34 eV

atom	x (Å)	y (Å)	z (Å)	Fx (eV/Å)	Fy (eV/Å)	Fz (eV/Å)
C1	-0.04	-3.18	-0.93	-0.03	3.08	-3.25
C2	-0.64	-1.74	-0.37	-7.66	-11.45	0.54
C3	-1.24	-2.27	1.00	4.25	4.10	3.68
C4	0.21	-0.73	-0.39	4.35	7.58	-2.84
C5	-0.36	0.69	0.24	9.55	-3.48	-0.79
O6	-1.50	0.68	-0.31	-7.29	3.85	-0.13
C7	-0.21	0.67	1.77	-1.71	-1.24	-40.22
N8	-0.19	0.72	2.75	1.17	1.72	38.48
C9	0.67	1.76	-0.48	-7.84	2.60	3.70
C10	1.97	1.75	0.04	3.68	1.02	-11.20
C11	-0.11	3.16	-0.08	6.34	0.09	3.52
H12	0.85	-3.46	-0.40	0.13	-0.32	0.49
H13	0.32	-2.90	-2.03	-0.54	-0.89	1.91
H14	-0.80	-3.97	-1.04	0.47	0.58	0.45
H15	-1.61	-1.64	-0.95	1.42	0.49	0.15
H16	-1.70	-1.35	1.56	0.11	-2.15	-0.94
H17	-0.19	-2.38	1.76	-2.75	-0.01	-1.94
H18	-1.74	-3.21	1.14	-0.42	-0.01	-0.72
H19	1.17	-0.87	-0.03	1.67	-0.79	1.23
H20	0.48	-0.54	-1.60	-0.85	0.09	2.90
H21	-1.88	1.57	0.01	-0.34	-1.61	-1.20
H22	0.48	1.80	-1.50	0.30	-1.08	-1.92
H23	2.35	0.82	-0.50	0.60	1.09	0.97
H24	2.60	2.68	-0.45	-1.26	-2.20	1.51
H25	2.08	1.65	0.95	0.98	-0.59	8.95
H26	0.62	3.96	-0.43	-1.59	-0.55	0.13
H27	0.02	3.24	1.10	0.16	-0.20	-1.99
H28	-1.10	3.42	-0.07	-2.90	0.29	-1.48

Bond to hydrogen, length, relaxed length, force on H away from its neighbour:
C1–H12 1.07 1.10 0.43
C1–H13 1.19 1.09 -2.14
C1–H14 1.10 1.08 -0.79
C2–H15 1.13 1.10 -1.25
C3–H16 1.17 1.09 -2.18
C3–H17 1.30 1.09 -3.35
C3–H18 1.07 1.09 0.11
C4–H19 1.03 1.09 2.08
C4–H20 1.25 1.09 -2.97
O6–H21 1.02 0.97 -1.66
C9–H22 1.04 1.10 1.79
C10–H23 1.14 1.08 -1.15
C10–H24 1.23 1.10 -2.92
C10–H25 0.92 1.10 9.01
C11–H26 1.14 1.09 -1.45
C11–H27 1.19 1.08 -1.97
C11–H28 1.02 1.09 2.86

## Cc1ccc(-c2cc(CC(=O)O)[nH]n2)cc1

Energy above the relaxed shape: 0.68 eV

atom	x (Å)	y (Å)	z (Å)	Fx (eV/Å)	Fy (eV/Å)	Fz (eV/Å)
C1	1.88	-0.39	-5.01	-0.18	-0.02	-0.19
C2	1.28	-0.27	-3.63	2.26	0.24	0.86
C3	2.23	-0.11	-2.53	-11.09	-0.65	1.43
C4	1.55	-0.04	-1.24	2.07	0.02	-1.46
C5	0.17	-0.12	-1.04	0.20	-0.01	-0.37
C6	-0.40	-0.04	0.30	0.04	0.00	-0.01
C7	0.26	-0.10	1.55	0.05	-0.01	0.04
C8	-0.74	0.02	2.49	-0.02	0.01	0.01
C9	-0.66	-0.04	3.98	0.02	0.00	0.01
C10	-1.76	0.69	4.70	-0.01	0.00	-0.03
O11	-2.87	0.90	4.27	0.02	0.00	0.02
O12	-1.38	1.06	5.93	-0.03	0.01	0.02
N13	-1.90	0.12	1.80	-0.01	0.00	0.01
N14	-1.72	0.11	0.47	0.01	0.01	-0.01
C15	-0.65	-0.26	-2.16	-0.01	0.00	0.00
C16	-0.10	-0.34	-3.43	0.34	0.04	0.31
H17	2.65	0.36	-5.16	-0.02	0.00	0.00
H18	1.12	-0.25	-5.77	0.02	0.00	-0.06
H19	2.33	-1.36	-5.15	0.00	-0.01	-0.01
H20	3.17	-0.06	-2.64	6.39	0.38	-0.75
H21	2.21	0.09	-0.39	-0.12	0.01	0.24
H22	1.31	-0.22	1.74	-0.02	0.00	-0.01
H23	-0.73	-1.08	4.33	0.00	0.00	0.00
H24	0.30	0.33	4.32	-0.01	0.00	-0.01
H25	-2.15	1.47	6.35	0.02	-0.01	-0.01
H26	-2.80	0.30	2.20	0.02	-0.01	-0.01
H27	-1.72	-0.31	-2.02	0.00	0.00	0.00
H28	-0.75	-0.45	-4.29	0.07	0.00	-0.02

Bond to hydrogen, length, relaxed length, force on H away from its neighbour:
C1–H17 1.09 1.09 -0.01
C1–H18 1.08 1.08 0.03
C1–H19 1.08 1.08 0.01
C3–H20 0.95 1.08 6.44
C4–H21 1.08 1.08 0.12
C7–H22 1.07 1.07 -0.02
C9–H23 1.10 1.10 0.00
C9–H24 1.08 1.08 -0.01
O12–H25 0.97 0.97 -0.02
N13–H26 1.00 1.00 -0.02
C15–H27 1.08 1.08 0.00
C16–H28 1.08 1.08 -0.03